## Reaction enthalpies from bond strengths (calculated, isolated molecules, 298.15 K, bond dissociation enthalpies in kJ/mol, ±2 kJ/mol)

COC(=O)c1ccc(SC)s1 + C → COC(=O)c1ccc(C)s1 + CS: ΔH 3 kJ/mol
  broken: C-S in COC(=O)c1ccc(SC)s1 378, C-H in C 438
  formed: C-C in COC(=O)c1ccc(C)s1 453, S-H in CS 360